# Conformers (computed, gas phase, atoms numbered as in the SMILES, hydrogens last, machine-learned potential, ±0.4 kJ/mol)

## O=Cc1cnc(C2CC2)cn1

conformer,shape,relative energy (kJ/mol)
1,O1-C2-C3-C4 0°; N5-C6-C7-C8 -34°,0.0
2,O1-C2-C3-C4 0°; N5-C6-C7-C8 -145°,8.5
3,O1-C2-C3-C4 -180°; N5-C6-C7-C8 33°,15.4

## O=Cc1cnc(CO)cn1

conformer,shape,relative energy (kJ/mol)
1,O1-C2-C3-C4 0°; N5-C6-C7-O8 1°; C6-C7-O8-H15 -1°; hydrogen bond O8-H···N5 2.01 Å,0.0
2,O1-C2-C3-C4 1°; N5-C6-C7-O8 180°; C6-C7-O8-H15 179°,4.1
3,O1-C2-C3-C4 -179°; N5-C6-C7-O8 -1°; C6-C7-O8-H15 1°; hydrogen bond O8-H···N5 2.02 Å,15.2
4,O1-C2-C3-C4 180°; N5-C6-C7-O8 -179°; C6-C7-O8-H15 180°,20.6